## Enthalpies of isomers, calculated (isolated molecules, 298.15 K, from a machine-learned potential, ±0.2 kcal/mol)

### C10H14N2O

| isomer | ΔH relative to the lowest isomer listed (kcal/mol) |
| --- | --- |
| NC[C@@H](C[C@@H]1CO1)c1ccncc1 | 0.0 |
| NC[C@@H](C[C@H]1CO1)c1ccncc1 | 0.4 |

### C8H14O2

| isomer | ΔH relative to the lowest isomer listed (kcal/mol) |
| --- | --- |
| CC(=O)O[C@@H]1CCC[C@H]1C | 0.0 |
| CC(=O)O[C@@H]1CCC[C@@H]1C | 0.5 |